## Bond dissociation enthalpy by substituent (computed, isolated molecules, 298.15 K, from a machine-learned potential, ±0.03 eV)

substituent: molecule; product; bond dissociation enthalpy (eV)
- amino: Nc1c[nH]c2cc(S)ccc12; NC1=C[N]c2cc(S)ccc21 + [H]; 3.453
- dimethylamino: CN(C)c1c[nH]c2cc(S)ccc12; CN(C)C1=C[N]c2cc(S)ccc21 + [H]; 3.467
- mercapto: Sc1ccc2c(S)c[nH]c2c1; SC1=C[N]c2cc(S)ccc21 + [H]; 3.717
- cyclopropyl: Sc1ccc2c(C3CC3)c[nH]c2c1; Sc1ccc2c(c1)[N]C=C2C1CC1 + [H]; 3.769
- ethynyl: C#Cc1c[nH]c2cc(S)ccc12; C#CC1=C[N]c2cc(S)ccc21 + [H]; 3.787
- bromo: Sc1ccc2c(Br)c[nH]c2c1; Sc1ccc2c(c1)[N]C=C2Br + [H]; 3.803
- aminomethyl: NCc1c[nH]c2cc(S)ccc12; NCC1=C[N]c2cc(S)ccc21 + [H]; 3.865
- hydroxymethyl: OCc1c[nH]c2cc(S)ccc12; OCC1=C[N]c2cc(S)ccc21 + [H]; 3.916
- cyano: N#Cc1c[nH]c2cc(S)ccc12; N#CC1=C[N]c2cc(S)ccc21 + [H]; 3.942
- formyl: O=Cc1c[nH]c2cc(S)ccc12; O=CC1=C[N]c2cc(S)ccc21 + [H]; 4.008
- trifluoromethyl: FC(F)(F)c1c[nH]c2cc(S)ccc12; FC(F)(F)C1=C[N]c2cc(S)ccc21 + [H]; 4.048
- methylsulfonyl: CS(=O)(=O)c1c[nH]c2cc(S)ccc12; CS(=O)(=O)C1=C[N]c2cc(S)ccc21 + [H]; 4.064

- cyclobutyl: CC(=O)CNC(=O)C(N)C1CCC1; CC(=O)C[N]C(=O)C(N)C1CCC1 + [H]; 4.742
- acetoxy: CC(=O)CNC(=O)C(N)OC(C)=O; CC(=O)C[N]C(=O)C(N)OC(C)=O + [H]; 4.775
- cyclopropyl: CC(=O)CNC(=O)C(N)C1CC1; CC(=O)C[N]C(=O)C(N)C1CC1 + [H]; 4.785
- amino: CC(=O)CNC(=O)C(N)N; CC(=O)C[N]C(=O)C(N)N + [H]; 4.801
- H: CC(=O)CNC(=O)CN; CC(=O)C[N]C(=O)CN + [H]; 4.818
- vinyl: C=CC(N)C(=O)NCC(C)=O; C=CC(N)C(=O)[N]CC(C)=O + [H]; 4.818
- benzyl: CC(=O)CNC(=O)C(N)Cc1ccccc1; CC(=O)C[N]C(=O)C(N)Cc1ccccc1 + [H]; 4.830
- trifluoromethyl: CC(=O)CNC(=O)C(N)C(F)(F)F; CC(=O)C[N]C(=O)C(N)C(F)(F)F + [H]; 4.831
- cyano: CC(=O)CNC(=O)C(N)C#N; CC(=O)C[N]C(=O)C(N)C#N + [H]; 4.844
- acetyl: CC(=O)CNC(=O)C(N)C(C)=O; CC(=O)C[N]C(=O)C(N)C(C)=O + [H]; 4.862
- methoxycarbonyl: COC(=O)C(N)C(=O)NCC(C)=O; COC(=O)C(N)C(=O)[N]CC(C)=O + [H]; 4.934
- carboxy: CC(=O)CNC(=O)C(N)C(=O)O; CC(=O)C[N]C(=O)C(N)C(=O)O + [H]; 4.982